## Computed conformers (gas phase, atoms numbered as in the SMILES, hydrogens last, ±0.004 eV)

### NC(=O)C1COOC1

conformer  shape                                                             ΔE (eV)
1          H9-N1-C2-O3 -2°; N1-C2-C4-C5 62°; hydrogen bond N1-H···O7 2.28 Å  0.000
2          H9-N1-C2-O3 -5°; N1-C2-C4-C5 -174°                                0.055

15
NC(=O)C1COOC1 conformer 1, 0.000 eV
N -0.9641 -0.0767 1.6091
C 0.2661 -0.5535 1.2869
O 0.9896 -1.1162 2.0852
C 0.6786 -0.3263 -0.1566
C 0.7649 1.1735 -0.5068
O -0.1685 1.3855 -1.5708
O -1.1926 0.3774 -1.3352
C -0.3904 -0.7801 -1.1512
H -1.3001 -0.2180 2.5434
H -1.5520 0.3573 0.9196
H 1.6226 -0.8419 -0.3028
H 0.5085 1.7994 0.3479
H 1.7366 1.4588 -0.9009
H -1.0487 -1.5561 -0.7668
H 0.0495 -1.0831 -2.1011

15
NC(=O)C1COOC1 conformer 2, 0.055 eV
N 1.7536 0.7825 1.1720
C 0.6998 -0.0756 1.0962
O 0.6233 -1.0735 1.7817
C -0.3260 0.2952 0.0399
C -1.5781 -0.5821 0.0680
O -1.4910 -1.4001 -1.0945
O -0.9325 -0.4835 -2.0765
C 0.1976 0.0050 -1.3801
H 2.4475 0.6172 1.8781
H 1.7445 1.6654 0.6994
H -0.5898 1.3477 0.1415
H -2.4845 0.0218 0.0310
H -1.5821 -1.2581 0.9188
H 0.9847 -0.7510 -1.3582
H 0.5329 0.8892 -1.9173

### NCC1COOC1

conformer  shape                                 ΔE (eV)
1          H8-N1-C2-C3 -173°; N1-C2-C3-C4 -180°  0.000
2          H8-N1-C2-C3 -173°; N1-C2-C3-C4 174°   0.006
3          H8-N1-C2-C3 61°; N1-C2-C3-C4 -72°     0.046
4          H8-N1-C2-C3 57°; N1-C2-C3-C4 -73°     0.060
5          H8-N1-C2-C3 -60°; N1-C2-C3-C4 -52°    0.063

16
NCC1COOC1 conformer 1, 0.000 eV
N 0.9462 1.9083 -0.5152
C 0.3596 0.6415 -0.9410
C 0.2879 -0.3218 0.2304
C -0.3198 -1.6716 -0.1763
O -1.3219 -1.9517 0.7924
O -1.8807 -0.6291 1.0390
C -0.7055 0.1260 1.3038
H 0.9005 2.5910 -1.2589
H 1.9255 1.7854 -0.2928
H -0.6570 0.8364 -1.2885
H 0.8966 0.1636 -1.7694
H 1.2824 -0.4490 0.6603
H 0.3795 -2.5037 -0.1353
H -0.7700 -1.6109 -1.1706
H -0.3467 -0.0897 2.3106
H -0.9766 1.1754 1.2115

16
NCC1COOC1 conformer 2, 0.006 eV
N -1.7749 0.2899 -1.2025
C -0.7653 0.8781 -0.3265
C -0.0558 -0.2203 0.4441
C 1.1181 0.2921 1.2840
O 2.2785 -0.0398 0.5342
O 1.9566 -1.3869 0.0865
C 0.6681 -1.2010 -0.4889
H -2.1759 0.9911 -1.8097
H -2.5357 -0.0887 -0.6532
H -1.1684 1.6157 0.3770
H -0.0316 1.3914 -0.9514
H -0.7737 -0.7421 1.0786
H 1.1588 -0.1863 2.2634
H 1.1302 1.3759 1.3948
H 0.7562 -0.7818 -1.4921
H 0.2148 -2.1873 -0.5382

16
NCC1COOC1 conformer 3, 0.046 eV
N -2.0792 0.7090 0.7438
C -1.1873 0.2920 -0.3283
C 0.0779 -0.4483 0.0973
C 1.1134 0.4531 0.7746
O 2.0403 0.7743 -0.2525
O 2.2271 -0.5253 -0.8821
C 0.8853 -0.9332 -1.1165
H -1.6143 1.3443 1.3783
H -2.3777 -0.0878 1.2907
H -0.8969 1.1783 -0.8968
H -1.7590 -0.3394 -1.0109
H -0.1906 -1.2788 0.7513
H 1.6275 -0.0519 1.5934
H 0.7073 1.4043 1.1179
H 0.5130 -0.4755 -2.0367
H 0.9133 -2.0150 -1.2236

16
NCC1COOC1 conformer 4, 0.060 eV
N 0.5893 1.6991 0.5169
C -0.3189 0.7150 1.0967
C -0.2880 -0.5964 0.3199
C -0.9929 -0.5020 -1.0422
O -0.1387 -1.1586 -1.9643
O 1.1759 -0.7271 -1.5062
C 1.1133 -1.0369 -0.1185
H 0.3753 1.8664 -0.4573
H 0.5059 2.5841 0.9962
H 0.0093 0.5282 2.1199
H -1.3611 1.0551 1.1545
H -0.7524 -1.3712 0.9283
H -1.9429 -1.0306 -1.0777
H -1.1419 0.5387 -1.3437
H 1.9032 -0.4568 0.3516
H 1.2646 -2.1070 0.0259

### O=C(O)C1COOC1

conformer  shape                                                               ΔE (eV)
1          O1-C2-O3-H9 0°; O1-C2-C4-C5 -8°                                     0.000
2          O1-C2-O3-H9 179°; O1-C2-C4-C5 116°; hydrogen bond O3-H···O7 2.01 Å  0.136
3          O1-C2-O3-H9 -178°; O1-C2-C4-C5 -107°                                0.256

14
O=C(O)C1COOC1 conformer 1, 0.000 eV
O -0.0033 1.2372 1.9205
C 0.3715 1.1266 0.7851
O 1.4528 1.7743 0.3040
C -0.2608 0.2822 -0.2890
C -1.3780 -0.6288 0.2187
O -0.8094 -1.9324 0.2189
O -0.0496 -1.9246 -1.0220
C 0.7268 -0.7503 -0.8679
H 1.8107 2.2948 1.0345
H -0.6157 0.9534 -1.0696
H -1.6595 -0.4105 1.2453
H -2.2435 -0.5992 -0.4424
H 1.5558 -0.9318 -0.1825
H 1.1022 -0.4909 -1.8536

14
O=C(O)C1COOC1 conformer 2, 0.136 eV
O -0.3509 1.5401 -2.1523
C -0.4817 0.6760 -1.3335
O -1.5289 -0.1726 -1.3757
C 0.4819 0.4532 -0.1843
C -0.2176 0.6828 1.1717
O -0.2467 -0.5946 1.8230
O -0.1949 -1.5543 0.7280
C 0.8678 -1.0180 -0.0499
H -1.4645 -0.8110 -0.6486
H 1.3368 1.1048 -0.3320
H 0.3464 1.3422 1.8253
H -1.2327 1.0600 1.0456
H 1.8147 -1.1430 0.4732
H 0.8703 -1.5654 -0.9904

14
O=C(O)C1COOC1 conformer 3, 0.256 eV
O 0.4977 -0.6302 2.1897
C 0.0069 -0.9802 1.1580
O -0.8432 -2.0353 1.1334
C 0.2241 -0.3103 -0.1828
C -1.0272 0.4786 -0.6280
O -0.5045 1.6540 -1.2144
O 0.5252 2.0139 -0.2535
C 1.2700 0.8064 -0.1505
H -1.1263 -2.2133 0.2321
H 0.4881 -1.0663 -0.9227
H -1.6126 -0.0162 -1.3999
H -1.6566 0.7298 0.2277
H 1.9618 0.7208 -0.9878
H 1.7966 0.8483 0.7988

### O=[N+]([O-])c1ccc(C2COOC2)cc1

conformer  shape                                ΔE (eV)
1          O1-N2-C4-C5 180°; C6-C7-C8-C9 -119°  0.000
2          O1-N2-C4-C5 -179°; C6-C7-C8-C9 23°   0.112

### c1ccc(C2COOC2)cc1

conformer  shape              ΔE (eV)
1          C3-C4-C5-C6 127°   0.000
2          C3-C4-C5-C6 -157°  0.105

### C1CC([C@@H]2OCOO2)C1

conformer  shape             ΔE (eV)
1          C2-C3-C4-O5 -55°  0.000
2          C2-C3-C4-O5 -70°  0.020
3          C2-C3-C4-O5 45°   0.026
4          C2-C3-C4-O5 63°   0.026
5          C2-C3-C4-O5 169°  0.043

19
C1CC([C@@H]2OCOO2)C1 conformer 1, 0.000 eV
C -0.8573 -0.1315 2.1764
C 0.1620 0.8771 1.6004
C 0.6245 -0.2302 0.6259
C 0.9695 0.1870 -0.7748
O -0.0875 0.8950 -1.4072
C -0.2434 0.2761 -2.6635
O 0.9557 -0.4213 -2.8921
O 1.1473 -0.9755 -1.5601
C -0.7114 -0.9574 0.8785
H -0.4470 -0.6630 3.0334
H -1.8457 0.2429 2.4293
H 0.9025 1.3022 2.2734
H -0.3395 1.6752 1.0558
H 1.4651 -0.7885 1.0392
H 1.8708 0.8054 -0.8168
H -1.0902 -0.4126 -2.6390
H -0.3380 1.0202 -3.4509
H -1.4503 -0.6602 0.1363
H -0.6869 -2.0408 0.9558

19
C1CC([C@@H]2OCOO2)C1 conformer 2, 0.020 eV
C 0.9692 -2.1040 1.0445
C 0.0185 -0.9565 1.4531
C -0.0210 -0.5295 -0.0301
C -0.0277 0.9398 -0.3178
O -1.2521 1.5479 0.0654
C -1.6136 2.3611 -1.0285
O -0.4426 2.5091 -1.7942
O 0.0543 1.1431 -1.7139
C 1.2934 -1.3116 -0.2412
H 1.7905 -2.3474 1.7133
H 0.4133 -3.0121 0.8176
H -0.9260 -1.2059 1.9287
H 0.5362 -0.2099 2.0559
H -0.8550 -0.9962 -0.5537
H 0.7969 1.4624 0.1780
H -2.3964 1.8734 -1.6113
H -1.9051 3.3546 -0.6951
H 1.4109 -1.8570 -1.1736
H 2.1564 -0.6612 -0.0971

19
C1CC([C@@H]2OCOO2)C1 conformer 3, 0.026 eV
C -0.2349 -0.0196 -1.9735
C 0.6799 0.8572 -1.0880
C 1.0128 -0.3838 -0.2288
C 0.2778 -0.4604 1.0804
O -1.1068 -0.1627 0.9521
C -1.3822 0.7546 1.9858
O -0.3189 0.6281 2.8968
O 0.7808 0.5346 1.9480
C 0.3766 -1.2819 -1.3210
H -0.1102 0.0779 -3.0491
H -1.2842 0.0988 -1.7193
H 0.2165 1.6912 -0.5663
H 1.5565 1.2187 -1.6213
H 2.0682 -0.5617 -0.0258
H 0.3769 -1.4446 1.5478
H -1.4263 1.7684 1.5826
H -2.2919 0.4812 2.5154
H 1.1322 -1.7562 -1.9431
H -0.3227 -2.0398 -0.9728

19
C1CC([C@@H]2OCOO2)C1 conformer 4, 0.026 eV
C 0.4757 -1.3174 -1.9492
C 1.1208 -0.5762 -0.7558
C -0.1098 0.3543 -0.7404
C -0.6648 0.8172 0.5746
O 0.2789 1.6053 1.2864
C 0.2463 1.1155 2.6072
O -0.9431 0.3688 2.7050
O -0.9067 -0.2963 1.4132
C -0.8880 -0.7197 -1.5360
H 0.8136 -0.9064 -2.8991
H 0.5626 -2.4002 -1.9783
H 2.0939 -0.1158 -0.9018
H 1.1424 -1.2011 0.1348
H 0.0662 1.2391 -1.3528
H -1.5910 1.3882 0.4614
H 1.1164 0.4826 2.7897
H 0.1700 1.9295 3.3250
H -1.4243 -1.3865 -0.8629
H -1.5593 -0.3811 -2.3213